# Bond dissociation enthalpies (calculated, isolated molecules, 298.15 K, machine-learned potential, ±0.6 kcal/mol)

## CN(C)N1CCC(S)C1

bond	radicals formed	bond dissociation enthalpy (kcal/mol)
N-N	C[N]C + SC1CC[N]C1	54.5
C-N	methyl radical, [CH3] + C[N]N1CCC(S)C1	63.2
C-S	CN(C)N1C[CH]CC1 + sulfanyl radical, [SH]	72.8
S-H	CN(C)N1CCC([S])C1 + hydrogen atom, [H]	87.5
C-H	CN(C)N1[CH]C(S)CC1 + hydrogen atom, [H]	88.8
C-H	CN(C)N1[CH]CC(S)C1 + hydrogen atom, [H]	90.5
C-H	CN(C)N1CC[C](S)C1 + hydrogen atom, [H]	92.5
C-H	[CH2]N(C)N1CCC(S)C1 + hydrogen atom, [H]	93.2
C-H	CN(C)N1C[CH]C(S)C1 + hydrogen atom, [H]	96.1

## CCCC(=N)OCOC(F)(F)F

bond	radicals formed	bond dissociation enthalpy (kcal/mol)
C-O	CCCC(=N)[O] + [CH2]OC(F)(F)F	81.8
C-C	ethyl radical, [CH2]C + [CH2]C(=N)OCOC(F)(F)F	83.6
C-C	methyl radical, [CH3] + [CH2]CC(=N)OCOC(F)(F)F	90.7
C-H	CC[CH]C(=N)OCOC(F)(F)F + hydrogen atom, [H]	92.8
C-O	CCC[C]=N + [O]COC(F)(F)F	95.3
C-C	[CH2]CC + N=[C]OCOC(F)(F)F	96.3
N-H	CCCC(=[N])OCOC(F)(F)F + hydrogen atom, [H]	98.2
C-H	C[CH]CC(=N)OCOC(F)(F)F + hydrogen atom, [H]	98.9
C-O	[CH2]OC(=N)CCC + [O]C(F)(F)F	99.3
C-O	CCCC(=N)OC[O] + F[C](F)F	100.7
C-H	CCCC(=N)O[CH]OC(F)(F)F + hydrogen atom, [H]	100.9
C-H	[CH2]CCC(=N)OCOC(F)(F)F + hydrogen atom, [H]	101.8
C-F	CCCC(=N)OCO[C](F)F + fluorine atom, [F]	128.0

## C=CCOc1cccc(Cc2ccccc2)c1

bond	radicals formed	bond dissociation enthalpy (kcal/mol)
C-O	allyl radical, [CH2]C=C + [O]c1cccc(Cc2ccccc2)c1	51.9
C-H	C=C[CH]Oc1cccc(Cc2ccccc2)c1 + hydrogen atom, [H]	82.3
C-H	C=CCOc1cccc([CH]c2ccccc2)c1 + hydrogen atom, [H]	83.1
C-C	[CH2]c1cccc(OCC=C)c1 + phenyl radical, [c]1ccccc1	91.3
C-C	C=CCOc1c[c]ccc1 + benzyl radical, [CH2]c1ccccc1	91.4
C-C	vinyl radical, [CH]=C + [CH2]Oc1cccc(Cc2ccccc2)c1	98.5
C-O	C=CC[O] + [c]1cccc(Cc2ccccc2)c1	102.7
C-H	C=[C]COc1cccc(Cc2ccccc2)c1 + hydrogen atom, [H]	109.1
C-H	[CH]=CCOc1cccc(Cc2ccccc2)c1 + hydrogen atom, [H]	111.2
C-H	C=CCOc1[c]c(Cc2ccccc2)ccc1 + hydrogen atom, [H]	111.9
C-H	C=CCOc1c[c]cc(Cc2ccccc2)c1 + hydrogen atom, [H]	112.4
C-H	C=CCOc1cccc(Cc2c[c]ccc2)c1 + hydrogen atom, [H]	112.5
C-H	C=CCOc1cccc(Cc2[c]cccc2)c1 + hydrogen atom, [H]	112.6
C-H	C=CCOc1cccc(Cc2cc[c]cc2)c1 + hydrogen atom, [H]	112.8
C-H	C=CCOc1cc[c]c(Cc2ccccc2)c1 + hydrogen atom, [H]	113.6
C-H	C=CCOc1[c]ccc(Cc2ccccc2)c1 + hydrogen atom, [H]	113.7

## C=CC1CC(OC(C)=O)CCC1=O

bond	radicals formed	bond dissociation enthalpy (kcal/mol)
C-H	C=C[C]1CC(OC(C)=O)CCC1=O + hydrogen atom, [H]	78.9
C-O	C=CC1C[CH]CCC1=O + CC([O])=O	90.3
C-C	vinyl radical, [CH]=C + CC(=O)OC1C[CH]C(=O)CC1	91.3
C-H	C=CC1CC(OC(C)=O)C[CH]C1=O + hydrogen atom, [H]	92.4
C-C	C=CC1CC(O[C]=O)CCC1=O + methyl radical, [CH3]	94.0
C-H	[CH2]C(=O)OC1CCC(=O)C(C=C)C1 + hydrogen atom, [H]	98.4
C-H	C=CC1C[C](OC(C)=O)CCC1=O + hydrogen atom, [H]	99.9
C-H	C=CC1[CH]C(OC(C)=O)CCC1=O + hydrogen atom, [H]	99.9
C-H	C=CC1CC(OC(C)=O)[CH]CC1=O + hydrogen atom, [H]	100.0
C-O	C=CC1CC([O])CCC1=O + acetyl radical, C[C]=O	101.0
C-H	C=[C]C1CC(OC(C)=O)CCC1=O + hydrogen atom, [H]	108.4
C-H	[CH]=CC1CC(OC(C)=O)CCC1=O + hydrogen atom, [H]	111.2